# Geometry and vibrations (computed, isolated molecules, Å, at the energy minimum)

## CN(C)[C@@H]1CC[C@@H](/C(CN)=N/O)S1, C8H17N3OS

30
CN(C)[C@@H]1CC[C@@H](/C(CN)=N/O)S1 C8H17N3OS
C 2.0836 -2.7006 -1.0315
N 2.4361 -1.3947 -0.4987
C 2.9415 -1.5196 0.8590
C 1.3709 -0.4560 -0.6794
C 1.7050 0.9873 -0.3328
C 0.3872 1.7343 -0.2261
C -0.4966 0.9308 0.7298
C -1.9588 1.2368 0.6151
C -2.7165 0.9735 -0.6623
N -3.5946 -0.1923 -0.6043
N -2.4998 1.6824 1.6868
O -3.8739 1.9323 1.4933
S -0.1870 -0.8266 0.3158
H 1.7378 -2.5956 -2.0585
H 1.2923 -3.1896 -0.4453
H 2.9617 -3.3432 -1.0249
H 2.1711 -1.8601 1.5609
H 3.3418 -0.5729 1.2113
H 3.7545 -2.2425 0.8537
H 1.0697 -0.5175 -1.7248
H 2.2241 1.0325 0.6243
H 2.3624 1.4044 -1.0952
H -0.0855 1.7934 -1.2085
H 0.5143 2.7506 0.1469
H -0.1940 1.1102 1.7605
H -3.3193 1.8484 -0.8990
H -2.0091 0.8219 -1.4752
H -3.0372 -1.0143 -0.4074
H -4.2439 -0.0788 0.1634
H -4.1378 2.2655 2.3532

Vibrational wavenumbers, cm⁻¹: 26, 54, 77, 89, 124, 151, 190, 209, 248, 260, 262, 286, 320, 326, 346, 377, 413, 421, 438, 474, 509, 534, 623, 640, 659, 765, 816, 847, 887, 914, 932, 944, 984, 1012, 1033, 1069, 1078, 1112, 1117, 1127, 1161, 1167, 1185, 1197, 1226, 1267, 1279, 1292, 1309, 1325, 1350, 1369, 1376, 1391, 1420, 1428, 1444, 1475, 1482, 1489, 1493, 1499, 1504, 1512, 1523, 1658, 1693, 2962, 2992, 3046, 3061, 3069, 3072, 3078, 3081, 3098, 3101, 3117, 3123, 3128, 3140, 3498, 3586, 3847
Zero-point energy: 683.1 kJ/mol
Entropy at 298.15 K (vibrations below 60 cm^-1 counted as 60): 500.5 J/(mol K)
Rotational constants (GHz): 1.504, 0.366, 0.338

## CN(C)[C@@H]1CC[C@H](/C(CN)=N/O)S1, C8H17N3OS

30
CN(C)[C@@H]1CC[C@H](/C(CN)=N/O)S1 C8H17N3OS
C 3.2219 -1.6446 -0.0703
N 2.5671 -0.4630 -0.6027
C 2.3914 0.5388 0.4316
C 1.3851 -0.8068 -1.3460
C 0.6970 0.3771 -2.0333
C -0.4871 0.8452 -1.1987
C -1.2528 -0.4091 -0.7895
C -2.1872 -0.1918 0.3583
C -1.6973 0.3752 1.6607
N -2.0751 1.7888 1.7451
N -3.4110 -0.4862 0.1286
O -4.2201 -0.2050 1.2494
S 0.0293 -1.6403 -0.3566
H 2.6252 -2.1360 0.7109
H 3.3960 -2.3590 -0.8738
H 4.1823 -1.3624 0.3573
H 1.7195 0.2031 1.2331
H 3.3650 0.7580 0.8664
H 1.9999 1.4594 0.0056
H 1.6952 -1.5449 -2.0828
H 1.4261 1.1674 -2.2103
H 0.3336 0.0395 -3.0048
H -0.1596 1.3780 -0.3072
H -1.1400 1.5161 -1.7572
H -1.8319 -0.7949 -1.6274
H -0.6117 0.2987 1.6840
H -2.0955 -0.2385 2.4733
H -3.0829 1.8534 1.8097
H -1.7012 2.1890 2.5953
H -5.0813 -0.5051 0.9514

Vibrational wavenumbers, cm⁻¹: 45, 54, 79, 102, 145, 167, 192, 240, 255, 263, 276, 290, 299, 324, 340, 353, 412, 422, 433, 480, 488, 562, 635, 687, 710, 736, 781, 832, 880, 901, 937, 974, 990, 1016, 1044, 1068, 1074, 1076, 1106, 1116, 1166, 1172, 1182, 1204, 1241, 1249, 1278, 1295, 1306, 1311, 1332, 1353, 1376, 1407, 1412, 1438, 1440, 1470, 1484, 1490, 1494, 1506, 1510, 1518, 1527, 1658, 1701, 2964, 2972, 3025, 3052, 3067, 3077, 3080, 3087, 3089, 3104, 3105, 3121, 3124, 3134, 3503, 3588, 3845
Zero-point energy: 683.3 kJ/mol
Entropy at 298.15 K (vibrations below 60 cm^-1 counted as 60): 495.6 J/(mol K)
Rotational constants (GHz): 1.338, 0.400, 0.380

## COB(O)[C@@H]1[C@](C)(S)[C@]1(N/C=C/NC(C)=O)[N+](=O)[O-], C9H16BN3O5S

35
COB(O)[C@@H]1[C@](C)(S)[C@]1(N/C=C/NC(C)=O)[N+](=O)[O-] C9H16BN3O5S
C -0.7108 -3.9222 1.3768
O -0.7574 -3.0371 0.2650
B -0.6651 -1.7015 0.4796
O -0.6920 -1.2341 1.7480
C -0.7035 -0.7830 -0.8154
C -0.3532 -1.2370 -2.2185
C -1.1947 -0.7281 -3.3633
S 0.2668 -2.9042 -2.4559
C 0.5122 -0.2250 -1.4913
N 0.5563 1.1128 -1.9144
C 0.6339 2.1045 -0.9266
C 0.6420 1.8340 0.3806
N 0.5651 2.8008 1.3945
C 0.0175 2.4820 2.5965
C 0.0357 3.5587 3.6450
O -0.4508 1.3731 2.8179
N 1.8438 -0.7408 -1.0162
O 1.8741 -1.4840 -0.0503
O 2.8151 -0.3800 -1.6626
H -0.8241 -4.9304 0.9899
H 0.2426 -3.8330 1.8943
H -1.5128 -3.7032 2.0792
H -0.6499 -0.2845 1.9296
H -1.5023 -0.0465 -0.8138
H -2.0548 -1.3830 -3.4900
H -1.5386 0.2854 -3.1697
H -0.6276 -0.7307 -4.2950
H 0.7923 -2.6305 -3.6596
H 1.1581 1.2653 -2.7095
H 0.6156 3.1187 -1.3032
H 0.6708 0.8253 0.7567
H 0.8909 3.7362 1.2335
H 0.7068 3.2498 4.4440
H 0.3604 4.5227 3.2601
H -0.9625 3.6494 4.0643

Vibrational wavenumbers, cm⁻¹: 34, 48, 63, 66, 70, 80, 95, 102, 106, 121, 130, 147, 154, 181, 192, 206, 236, 255, 294, 301, 314, 325, 337, 361, 387, 397, 435, 439, 488, 509, 548, 570, 596, 627, 630, 647, 674, 716, 740, 774, 820, 842, 849, 915, 941, 960, 974, 980, 1007, 1020, 1037, 1062, 1076, 1100, 1116, 1132, 1185, 1190, 1212, 1218, 1233, 1255, 1279, 1329, 1348, 1362, 1388, 1410, 1411, 1415, 1447, 1478, 1492, 1493, 1499, 1504, 1505, 1508, 1518, 1543, 1604, 1726, 1747, 2672, 3040, 3047, 3059, 3115, 3124, 3124, 3140, 3141, 3147, 3154, 3184, 3249, 3577, 3655, 3675
Zero-point energy: 709.5 kJ/mol
Entropy at 298.15 K (vibrations below 60 cm^-1 counted as 60): 639.7 J/(mol K)
Rotational constants (GHz): 0.507, 0.251, 0.202

## N#CCC[C@@H](N)c1ccc(F)cc1, C10H11FN2

24
N#CCC[C@@H](N)c1ccc(F)cc1 C10H11FN2
N -0.1820 0.8485 3.7118
C -0.0815 1.3478 2.6736
C 0.0169 1.9469 1.3417
C -1.1614 1.5584 0.4483
C -1.3141 0.0491 0.2535
N -2.4483 -0.1644 -0.6458
C -0.0648 -0.5562 -0.3396
C 0.8289 -1.2598 0.4648
C 2.0114 -1.7754 -0.0587
C 2.2759 -1.5778 -1.4000
F 3.4115 -2.0743 -1.9183
C 1.4095 -0.8893 -2.2315
C 0.2363 -0.3784 -1.6910
H 0.0638 3.0288 1.4563
H 0.9560 1.6200 0.8953
H -2.0850 1.9552 0.8750
H -1.0250 2.0205 -0.5297
H -1.4642 -0.4049 1.2402
H -3.2940 0.2047 -0.2294
H -2.5971 -1.1556 -0.7866
H 0.6036 -1.4066 1.5135
H 2.7122 -2.3236 0.5529
H 1.6556 -0.7660 -3.2757
H -0.4642 0.1523 -2.3206

Vibrational wavenumbers, cm⁻¹: 33, 49, 77, 108, 177, 198, 237, 254, 303, 344, 372, 411, 424, 435, 450, 550, 559, 596, 643, 713, 740, 823, 838, 841, 857, 868, 899, 966, 988, 1019, 1024, 1034, 1074, 1107, 1115, 1175, 1182, 1221, 1234, 1264, 1278, 1320, 1325, 1352, 1363, 1400, 1416, 1458, 1478, 1491, 1552, 1643, 1654, 1661, 2295, 2993, 3043, 3067, 3100, 3116, 3178, 3196, 3215, 3216, 3495, 3583
Zero-point energy: 509.0 kJ/mol
Entropy at 298.15 K (vibrations below 60 cm^-1 counted as 60): 455.3 J/(mol K)
Rotational constants (GHz): 1.281, 0.495, 0.408